## Geometry (computed, gas phase, Å, at the energy minimum)

15
C5H7NOS
H 0.179 -0.256 -2.672
O -1.095 -1.452 -0.055
H -1.541 -0.673 -2.425
H 1.733 -0.881 -0.419
H 1.182 0.784 -0.347
C -0.865 1.384 1.774
C 0.947 -0.231 -0.024
C 0.926 -0.322 1.490
S -2.055 2.384 1.498
C -0.682 -0.155 -2.011
H 0.576 -1.305 1.801
N 0.042 0.663 2.054
H -0.903 0.910 -1.925
H 1.918 -0.159 1.904
C -0.364 -0.690 -0.644
SMILES: CC(=O)CCN=C=S